Enthalpies of isomers of C15H33ClN4OSi, calculated (gas phase, 298.15 K, from a machine-learned potential, ±1.3 kJ/mol)

isomer: enthalpy above the lowest of these (kJ/mol)
- CC(C)N1[C@@H](O)[C@@H](Cl)C[C@]2(N(C)C)[C@H]([Si](C)(C)C)NCN[C@@H]12: 24
- CC(C)N1[C@H](O)[C@@H](Cl)C[C@@]2(N(C)C)[C@H]([Si](C)(C)C)NCN[C@@H]12: 0
- CC(C)N1[C@@H](O)[C@@H](Cl)C[C@@]2(N(C)C)[C@H]([Si](C)(C)C)NCN[C@@H]12: 7
- CC(C)N1[C@H](O)[C@@H](Cl)C[C@]2(N(C)C)[C@H]([Si](C)(C)C)NCN[C@@H]12: 28